Relaxed molecules: calculated positions (Å); atoms in the order of the SMILES, hydrogens last

Positions:
C1 -3.625 1.449 1.986
S2 -2.055 0.869 1.318
C3 -2.090 1.687 -0.228
C4 -0.996 1.994 -0.939
C5 0.385 1.735 -0.505
C6 1.552 2.392 -1.215
C7 1.303 0.943 -1.403
O8 2.230 0.088 -0.810
C9 1.745 -1.111 -0.358
C10 0.405 -1.478 -0.414
C11 0.021 -2.722 0.087
C12 0.956 -3.590 0.632
C13 2.295 -3.209 0.680
C14 2.692 -1.977 0.188
H15 -3.608 2.525 2.140
H16 -4.444 1.178 1.323
H17 -3.764 0.951 2.943
H18 -3.076 1.899 -0.622
H19 -1.138 2.440 -1.916
H20 0.525 1.539 0.550
H21 1.331 3.055 -2.039
H22 2.403 2.659 -0.609
H23 0.905 0.590 -2.348
H24 -0.339 -0.813 -0.827
H25 -1.022 -3.002 0.049
H26 0.648 -4.551 1.019
H27 3.034 -3.875 1.102
H28 3.726 -1.665 0.216

Bonds of each atom but hydrogen, with their lengths:
C1: S2 1.802, H15 1.087, H16 1.088, H17 1.088
S2: C1 1.802, C3 1.749
C3: S2 1.749, C4 1.340, H18 1.083
C4: C3 1.340, C5 1.471, H19 1.083
C5: C4 1.471, C6 1.516, C7 1.509, H20 1.082
C6: C5 1.516, C7 1.482, H21 1.080, H22 1.078
C7: C5 1.509, C6 1.482, O8 1.394, H23 1.084
O8: C7 1.394, C9 1.370
C9: O8 1.370, C10 1.390, C14 1.395
C10: C9 1.390, C11 1.395, H24 1.080
C11: C10 1.395, C12 1.387, H25 1.081
C12: C11 1.387, C13 1.393, H26 1.081
C13: C12 1.393, C14 1.385, H27 1.081
C14: C9 1.395, C13 1.385, H28 1.080

Double bond: C3=C4
Aromatic bonds: C9:C10, C9:C14, C10:C11, C11:C12, C12:C13, C13:C14

C3=C4 Z: S2 and C5 on the same side

SMILES: CS/C=C\[C@@H]1C[C@H]1Oc1ccccc1


Positions:
C1 -0.809 1.519 -1.898
N2 -0.734 0.081 -1.537
C3 -1.948 -0.606 -2.041
O4 0.367 -0.478 -2.120
C5 -0.679 -0.090 -0.046
C6 0.577 0.499 0.559
C7 0.802 -0.029 1.951
C8 2.208 -0.162 2.457
C9 1.416 -1.392 2.102
H10 0.118 1.981 -1.585
H11 -1.668 1.993 -1.422
H12 -0.886 1.565 -2.979
H13 -1.841 -1.656 -1.792
H14 -2.846 -0.184 -1.591
H15 -1.954 -0.486 -3.119
H16 -0.683 -1.168 0.102
H17 -1.587 0.339 0.386
H18 1.406 0.212 -0.089
H19 0.527 1.590 0.583
H20 0.057 0.244 2.689
H21 2.398 0.033 3.501
H22 3.002 0.130 1.785
H23 1.079 -2.024 2.909
H24 1.681 -1.910 1.192

Bonds of each atom but hydrogen, with their lengths:
C1: N2 1.485, H10 1.082, H11 1.090, H12 1.085
N2: C1 1.485, C3 1.483, O4 1.365, C5 1.502
C3: N2 1.483, H13 1.084, H14 1.089, H15 1.085
O4: N2 1.365
C5: N2 1.502, C6 1.513, H16 1.088, H17 1.093
C6: C5 1.513, C7 1.506, H18 1.091, H19 1.092
C7: C6 1.506, C8 1.500, C9 1.503, H20 1.084
C8: C7 1.500, C9 1.505, H21 1.079, H22 1.080
C9: C7 1.503, C8 1.505, H23 1.079, H24 1.080

SMILES: C[N+](C)([O-])CCC1CC1


Positions:
O1 2.056 2.166 1.224
C2 1.394 2.112 0.207
C3 2.073 2.135 -1.122
C4 1.871 1.301 -2.153
C5 1.001 0.118 -2.168
C6 0.297 -0.209 -3.331
C7 -0.551 -1.308 -3.358
C8 -0.690 -2.108 -2.228
C9 0.029 -1.811 -1.076
C10 0.873 -0.707 -1.048
C11 -0.119 2.183 0.228
C12 -0.735 1.908 1.598
C13 -0.783 0.442 1.943
C14 0.305 -0.196 2.542
C15 0.254 -1.555 2.837
C16 -0.888 -2.295 2.545
C17 -1.978 -1.668 1.951
C18 -1.920 -0.312 1.652
H19 2.825 2.909 -1.214
H20 2.424 1.492 -3.066
H21 0.406 0.413 -4.210
H22 -1.100 -1.542 -4.259
H23 -1.349 -2.966 -2.250
H24 -0.067 -2.429 -0.195
H25 1.447 -0.496 -0.155
H26 -0.533 1.528 -0.539
H27 -0.351 3.206 -0.090
H28 -1.751 2.304 1.606
H29 -0.164 2.449 2.352
H30 1.190 0.379 2.774
H31 1.104 -2.034 3.304
H32 -0.928 -3.349 2.783
H33 -2.871 -2.232 1.724
H34 -2.773 0.172 1.191

Bonds of each atom but hydrogen, with their lengths:
O1: C2 1.215
C2: O1 1.215, C3 1.493, C11 1.515
C3: C2 1.493, C4 1.341, H19 1.083
C4: C3 1.341, C5 1.469, H20 1.084
C5: C4 1.469, C6 1.398, C10 1.397
C6: C5 1.398, C7 1.388, H21 1.082
C7: C6 1.388, C8 1.391, H22 1.081
C8: C7 1.391, C9 1.390, H23 1.082
C9: C8 1.390, C10 1.390, H24 1.080
C10: C5 1.397, C9 1.390, H25 1.082
C11: C2 1.515, C12 1.527, H26 1.090, H27 1.096
C12: C11 1.527, C13 1.507, H28 1.090, H29 1.090
C13: C12 1.507, C14 1.396, C18 1.395
C14: C13 1.396, C15 1.392, H30 1.081
C15: C14 1.392, C16 1.392, H31 1.082
C16: C15 1.392, C17 1.391, H32 1.081
C17: C16 1.391, C18 1.390, H33 1.080
C18: C13 1.395, C17 1.390, H34 1.084

Double bonds: O1=C2, C3=C4
Aromatic bonds: C5:C6, C5:C10, C6:C7, C7:C8, C8:C9, C9:C10, C13:C14, C13:C18, C14:C15, C15:C16, C16:C17, C17:C18

C3=C4 Z: C2 and C5 on the same side

SMILES: O=C(/C=C\c1ccccc1)CCc1ccccc1